Tautomers, calculated (gas phase, 298.15 K, ±3 kJ/mol):

| tautomer A | tautomer B | ΔH (A to B) (kJ/mol) | ΔG (A to B) (kJ/mol) |
| --- | --- | --- | --- |
| N=C1C=CC(c2cc(C=O)n[nH]2)=CC1 | Nc1ccc(-c2cc(C=O)n[nH]2)cc1 | -116.3 | -115.0 |
| N=C1C=CC(C2=CC(C=O)N=N2)=CC1 | Nc1ccc(-c2cc(C=O)n[nH]2)cc1 | -242.1 | -238.9 |
| Nc1ccc(C2=NN=C(C=O)C2)cc1 | Nc1ccc(-c2cc(C=O)n[nH]2)cc1 | -78.0 | -77.3 |
| N=C1C=CC(=C2CC(=CO)N=N2)C=C1 | Nc1ccc(-c2cc(C=O)n[nH]2)cc1 | -198.0 | -200.1 |